# Proton affinities (computed, gas phase, 298.15 K, ±2 kJ/mol)

## NC(=O)c1cccc(OCBr)c1

{"ion_formed": "NC(=[OH+])c1cccc(OCBr)c1", "atom": "O", "proton_affinity_kj_per_mol": 888}
{"ion_formed": "NC(=O)c1cccc([OH+]CBr)c1", "atom": "O", "proton_affinity_kj_per_mol": 750}

## NC(=O)c1cccc(OCC(=O)O)c1

{"ion_formed": "NC(=[OH+])c1cccc(OCC(=O)O)c1", "atom": "O", "proton_affinity_kj_per_mol": 899}
{"ion_formed": "NC(=O)c1cccc(OCC(O)=[OH+])c1", "atom": "O", "proton_affinity_kj_per_mol": 818}
{"ion_formed": "NC(=O)c1cccc([OH+]CC(=O)O)c1", "atom": "O", "proton_affinity_kj_per_mol": 802}

## NC(=O)c1cccc(OCF)c1

{"ion_formed": "NC(=[OH+])c1cccc(OCF)c1", "atom": "O", "proton_affinity_kj_per_mol": 889}
{"ion_formed": "NC(=O)c1cccc([OH+]CF)c1", "atom": "O", "proton_affinity_kj_per_mol": 745}

## NC(=O)c1cccc(OCS)c1

{"ion_formed": "NC(=[OH+])c1cccc(OCS)c1", "atom": "O", "proton_affinity_kj_per_mol": 897}
{"ion_formed": "NC(=O)c1cccc(OC[SH2+])c1", "atom": "S", "proton_affinity_kj_per_mol": 794}
{"ion_formed": "NC(=O)c1cccc([OH+]CS)c1", "atom": "O", "proton_affinity_kj_per_mol": 787}

## NC(=O)c1cccc(OCc2ccccc2)c1

{"ion_formed": "NC(=[OH+])c1cccc(OCc2ccccc2)c1", "atom": "O", "proton_affinity_kj_per_mol": 912}
{"ion_formed": "NC(=O)c1cccc([OH+]Cc2ccccc2)c1", "atom": "O", "proton_affinity_kj_per_mol": 818}

## NCCOc1cccc(-c2ccccc2)c1

{"ion_formed": "[NH3+]CCOc1cccc(-c2ccccc2)c1", "atom": "N", "proton_affinity_kj_per_mol": 926}